A distorted molecule, calculated forces (eV/Å, ±0.009) and positions (Å). Atoms in the order of the SMILES, hydrogens last

O=CC(CCl)CCl:

Energy above the relaxed shape: 0.924 eV

atom Fx Fy Fz x y z
O1 -3.017 -0.706 3.656 0.309 0.117 -2.436
C2 1.855 0.145 -5.166 -0.506 -0.051 -1.458
C3 -3.790 -0.625 1.559 -0.222 0.328 -0.083
C4 5.958 1.005 -0.642 1.118 0.689 0.148
Cl5 -0.369 -0.163 -0.438 1.455 1.289 1.834
C6 2.177 1.081 -1.894 -0.761 -0.804 0.874
Cl7 -0.082 0.085 0.265 0.057 -2.338 0.511
H8 0.942 0.271 0.100 -1.544 -0.456 -1.656
H9 0.233 -0.500 0.037 -0.888 1.209 0.100
H10 -0.679 -2.104 1.341 1.476 1.574 -0.550
H11 -1.351 1.998 -0.021 1.834 -0.241 0.035
H12 0.525 0.054 1.667 -0.605 -0.478 1.851
H13 -2.401 -0.540 -0.467 -1.768 -0.911 0.717